# Computed geometry and vibrations of O=C[C@H]1CCCC[C@@H]1CO, C8H14O2 (gas phase, Å, at the energy minimum)

Harmonic vibrations (cm^-1): 88, 96, 127, 149, 233, 264, 298, 330, 347, 402, 432, 510, 516, 567, 649, 790, 831, 866, 893, 919, 941, 965, 993, 1012, 1072, 1077, 1102, 1116, 1136, 1147, 1174, 1225, 1258, 1264, 1269, 1319, 1324, 1336, 1368, 1378, 1383, 1391, 1398, 1415, 1422, 1430, 1491, 1493, 1497, 1509, 1514, 1760, 2916, 2988, 3014, 3019, 3028, 3030, 3032, 3053, 3071, 3076, 3081, 3086, 3088, 3782
Zero-point energy: 134.0 kcal/mol
Entropy at 298.15 K (vibrations below 60 cm^-1 counted as 60): 404.6 J/(mol K)
Rotational constants (GHz): 1.908, 1.114, 0.791

24
O=C[C@H]1CCCC[C@@H]1CO
O -2.186 -1.242 -1.926
C -1.725 -0.194 -1.530
C -0.381 -0.069 -0.873
C 0.273 1.278 -1.171
C 1.639 1.376 -0.503
C 1.529 1.139 0.999
C 0.853 -0.195 1.297
C -0.524 -0.292 0.646
C -1.216 -1.619 0.962
O -0.665 -2.714 0.253
H -2.319 0.736 -1.615
H 0.242 -0.877 -1.263
H 0.368 1.416 -2.250
H -0.372 2.081 -0.801
H 2.085 2.350 -0.705
H 2.303 0.624 -0.938
H 2.517 1.172 1.460
H 0.943 1.946 1.447
H 1.470 -1.019 0.928
H 0.749 -0.333 2.375
H -1.154 0.509 1.055
H -1.094 -1.841 2.022
H -2.288 -1.543 0.763
H -1.046 -2.691 -0.631